**Calculated geometry and vibrations of C=C[C@H](Cl)[C@H]1SCC[C@@H]1C(=O)Nc1cccn1/C=N/O, C13H16ClN3O2S (gas phase, Å, at the energy minimum)**

Vibrational wavenumbers, cm⁻¹: 28, 36, 56, 64, 71, 78, 94, 98, 120, 147, 154, 188, 192, 209, 234, 264, 291, 311, 328, 360, 376, 429, 446, 465, 488, 498, 516, 542, 605, 622, 635, 667, 687, 695, 703, 720, 754, 792, 814, 843, 857, 877, 882, 902, 935, 948, 952, 966, 994, 1004, 1006, 1025, 1042, 1050, 1061, 1100, 1108, 1112, 1160, 1185, 1204, 1217, 1225, 1263, 1270, 1286, 1293, 1311, 1316, 1320, 1329, 1330, 1368, 1379, 1408, 1447, 1450, 1487, 1492, 1504, 1552, 1608, 1625, 1699, 1717, 1752, 3033, 3057, 3062, 3065, 3065, 3115, 3130, 3145, 3166, 3168, 3258, 3258, 3278, 3296, 3507, 3780
Zero-point energy: 7.688 eV
Entropy at 298.15 K (vibrations below 60 cm^-1 counted as 60): 611.3 J/(mol K)
Rotational constants (GHz): 0.426, 0.212, 0.161

36
C=C[C@H](Cl)[C@H]1SCC[C@@H]1C(=O)Nc1cccn1/C=N/O C13H16ClN3O2S
C -3.3871 0.5844 2.7741
C -2.5403 0.9705 1.8254
C -1.2774 0.2843 1.4022
Cl -1.0483 -1.2886 2.2333
C -0.0658 1.2020 1.5923
S 0.1542 1.7136 3.3334
C 1.9516 1.4296 3.3218
C 2.3590 1.4232 1.8577
C 1.2856 0.6288 1.1312
C 1.4185 0.7222 -0.3806
O 1.9158 1.6751 -0.9486
N 0.8852 -0.3534 -1.0302
C 0.7565 -0.4677 -2.4088
C 1.3187 0.2233 -3.4467
C 0.8187 -0.3580 -4.6536
C -0.0242 -1.3728 -4.3197
N -0.0750 -1.4518 -2.9313
C -0.9098 -2.3251 -2.2588
N -0.9783 -2.3201 -0.9858
O -1.8843 -3.2701 -0.5206
H -4.2609 1.1780 2.9971
H -3.2260 -0.3176 3.3449
H -2.7281 1.8872 1.2754
H -1.3496 0.0252 0.3442
H -0.2816 2.0986 1.0044
H 2.4306 2.2258 3.8860
H 2.1696 0.4758 3.8000
H 3.3456 0.9818 1.7163
H 2.3811 2.4358 1.4567
H 1.3351 -0.4174 1.4417
H 0.4339 -1.0788 -0.4881
H 2.0000 1.0452 -3.3385
H 1.0644 -0.0532 -5.6552
H -0.6005 -2.0546 -4.9184
H -1.4950 -2.9945 -2.8790
H -1.8916 -3.0871 0.4255